## Deprotonation enthalpies, computed (isolated molecules, 298.15 K, ±0.02 eV)

### COc1nnn([Si](C)(CC(=O)O)CC(C)c2nn[nH]n2)n1

ion formed: atom; deprotonation enthalpy (eV)
- COc1nnn([Si](C)([CH-]C(=O)O)CC(C)c2nn[nH]n2)n1: C; 14.873

### NCC#[N+][O-]

- N[CH-]C#[N+][O-]: C; 15.893
- [NH-]CC#[N+][O-]: N; 16.360

### CC(=O)OCNC(=O)c1cccc(OC(C)=O)c1

- CC(=O)OC[N-]C(=O)c1cccc(OC(C)=O)c1: N; 14.951
- [CH2-]C(=O)Oc1cccc(C(=O)NCOC(C)=O)c1: C; 15.479
- [CH2-]C(=O)OCNC(=O)c1cccc(OC(C)=O)c1: C; 15.553

### CCNCCN

- CC[N-]CCN: N; 16.694
- CCNCC[NH-]: N; 16.974

### CCNC(=O)NC=O

- CCNC(=O)[N-]C=O: N; 15.010
- CC[N-]C(=O)NC=O: N; 15.087